## Computed isomers of C10H18N6O2 (isolated molecules, 298.15 K, ±1.2 kJ/mol)

isomer: enthalpy above the lowest of these (kJ/mol)
- C#Cc1c(C[C@H](O)NN)cnn1[C@@H](CO)CNN: 5.8
- C#Cc1c(C[C@H](O)NN)cnn1[C@H](CO)CNN: 0.0